Proton affinities (computed, gas phase, 298.15 K, ±2 kJ/mol):

**COCNC(=O)CC1CC1**

ion formed,atom,proton affinity (kJ/mol)
COCNC(=[OH+])CC1CC1,O,906

**COCNC(=O)CCO**

ion formed,atom,proton affinity (kJ/mol)
COCNC(=[OH+])CCO,O,915

**COCNC(=O)CN(C)C**

ion formed,atom,proton affinity (kJ/mol)
COCNC(=O)C[NH+](C)C,N,960

**COCNC(=O)CNC(C)=O**

ion formed,atom,proton affinity (kJ/mol)
COCNC(=[OH+])CNC(C)=O,O,922
COCNC(=O)CNC(C)=[OH+],O,921
C[OH+]CNC(=O)CNC(C)=O,O,891

**COCNC(=O)CN[N+](=O)[O-]**

ion formed,atom,proton affinity (kJ/mol)
COCNC(=[OH+])CN[N+](=O)[O-],O,874
COCNC(=O)C[NH2+][N+](=O)[O-],N,812

**COCNC(=O)COC**

ion formed,atom,proton affinity (kJ/mol)
COCNC(=[OH+])COC,O,890

**COCNC(=O)COOC**

ion formed,atom,proton affinity (kJ/mol)
COCNC(=[OH+])COOC,O,890

**COCNC(=O)CS(C)(=O)=O**

ion formed,atom,proton affinity (kJ/mol)
COCNC(=[OH+])CS(C)(=O)=O,O,884
C[OH+]CNC(=O)CS(C)(=O)=O,O,854
COCNC(=O)CS(C)(=O)=[OH+],O,851